## Reaction enthalpies from bond strengths (calculated, isolated molecules, 298.15 K, bond dissociation enthalpies in kJ/mol, machine-learned potential, ±3 kJ/mol)

COc1ccc(C(C)(O)C#N)cc1 + chloromethane (CCl) → CC(C)(O)C#N + COc1ccc(Cl)cc1
Broken: C-C in COc1ccc(C(C)(O)C#N)cc1 378, C-Cl in chloromethane (CCl) 350
Formed: C-C in CC(C)(O)C#N 326, C-Cl in COc1ccc(Cl)cc1 408
ΔH = 728 - 734 = -6 kJ/mol